Vibrations of CC[C@H](N)[C@H]1C[C@@H](CCN2CCCC[C@@H](OC)C2)N[C@H]1C(=O)CO, C18H35N3O3 (computed, gas phase, harmonic):

Harmonic vibrations (cm^-1): 12, 16, 23, 44, 64, 65, 78, 86, 93, 101, 125, 134, 142, 171, 184, 201, 220, 230, 233, 239, 249, 265, 286, 299, 300, 312, 320, 334, 359, 369, 392, 423, 443, 457, 467, 478, 481, 507, 513, 539, 559, 593, 621, 652, 685, 767, 787, 799, 814, 824, 831, 858, 876, 886, 904, 920, 921, 934, 961, 967, 983, 996, 1001, 1008, 1029, 1038, 1045, 1058, 1066, 1083, 1088, 1104, 1113, 1117, 1128, 1137, 1140, 1148, 1159, 1169, 1182, 1188, 1193, 1213, 1219, 1223, 1227, 1233, 1244, 1250, 1258, 1271, 1272, 1282, 1292, 1308, 1311, 1313, 1322, 1329, 1339, 1348, 1357, 1362, 1364, 1379, 1380, 1386, 1395, 1396, 1399, 1410, 1414, 1417, 1424, 1432, 1439, 1456, 1460, 1471, 1478, 1485, 1487, 1491, 1493, 1493, 1497, 1503, 1504, 1507, 1512, 1514, 1518, 1520, 1654, 1747, 2898, 2930, 2944, 2976, 2985, 2995, 3006, 3016, 3019, 3029, 3031, 3035, 3035, 3036, 3037, 3044, 3050, 3054, 3060, 3060, 3067, 3070, 3078, 3080, 3087, 3097, 3110, 3115, 3117, 3120, 3135, 3505, 3544, 3598, 3712
Zero-point energy: 1401.2 kJ/mol
Entropy at 298.15 K (vibrations below 60 cm^-1 counted as 60): 718.2 J/(mol K)
Rotational constants (GHz): 0.358, 0.109, 0.099